Bond dissociation enthalpies, computed (gas phase, 298.15 K, ±0.6 kcal/mol):

**NCc1cccc(CCC(F)(F)F)c1**

{"bond": "C-N", "radicals_formed": "[NH2] + [CH2]c1cccc(CCC(F)(F)F)c1", "bond_dissociation_enthalpy_kcal_per_mol": 73.2}
{"bond": "C-C", "radicals_formed": "[CH2]N + FC(F)(F)CCc1c[c]ccc1", "bond_dissociation_enthalpy_kcal_per_mol": 95.3}
{"bond": "C-C", "radicals_formed": "NCc1c[c]ccc1 + [CH2]CC(F)(F)F", "bond_dissociation_enthalpy_kcal_per_mol": 103.5}
{"bond": "C-C", "radicals_formed": "[CH2]c1cccc(CN)c1 + [CH2]C(F)(F)F", "bond_dissociation_enthalpy_kcal_per_mol": 81.0}
{"bond": "C-C", "radicals_formed": "[CH2]Cc1cccc(CN)c1 + F[C](F)F", "bond_dissociation_enthalpy_kcal_per_mol": 102.1}
{"bond": "C-F", "radicals_formed": "NCc1cccc(CC[C](F)F)c1 + [F]", "bond_dissociation_enthalpy_kcal_per_mol": 127.7}
{"bond": "N-H", "radicals_formed": "[NH]Cc1cccc(CCC(F)(F)F)c1 + [H]", "bond_dissociation_enthalpy_kcal_per_mol": 99.9}
{"bond": "C-H", "radicals_formed": "N[CH]c1cccc(CCC(F)(F)F)c1 + [H]", "bond_dissociation_enthalpy_kcal_per_mol": 80.0}
{"bond": "C-H", "radicals_formed": "NCc1[c]ccc(CCC(F)(F)F)c1 + [H]", "bond_dissociation_enthalpy_kcal_per_mol": 112.9}
{"bond": "C-H", "radicals_formed": "NCc1c[c]cc(CCC(F)(F)F)c1 + [H]", "bond_dissociation_enthalpy_kcal_per_mol": 112.6}
{"bond": "C-H", "radicals_formed": "NCc1cc[c]c(CCC(F)(F)F)c1 + [H]", "bond_dissociation_enthalpy_kcal_per_mol": 112.8}
{"bond": "C-H", "radicals_formed": "NCc1cccc([CH]CC(F)(F)F)c1 + [H]", "bond_dissociation_enthalpy_kcal_per_mol": 88.9}
{"bond": "C-H", "radicals_formed": "NCc1cccc(C[CH]C(F)(F)F)c1 + [H]", "bond_dissociation_enthalpy_kcal_per_mol": 102.4}
{"bond": "C-H", "radicals_formed": "NCc1[c]c(CCC(F)(F)F)ccc1 + [H]", "bond_dissociation_enthalpy_kcal_per_mol": 112.6}

**NCc1cccc(CCC(N)=O)c1**

{"bond": "C-N", "radicals_formed": "[NH2] + [CH2]c1cccc(CCC(N)=O)c1", "bond_dissociation_enthalpy_kcal_per_mol": 73.4}
{"bond": "C-C", "radicals_formed": "[CH2]N + NC(=O)CCc1c[c]ccc1", "bond_dissociation_enthalpy_kcal_per_mol": 95.3}
{"bond": "C-C", "radicals_formed": "NCc1c[c]ccc1 + [CH2]CC(N)=O", "bond_dissociation_enthalpy_kcal_per_mol": 103.9}
{"bond": "C-C", "radicals_formed": "[CH2]c1cccc(CN)c1 + [CH2]C(N)=O", "bond_dissociation_enthalpy_kcal_per_mol": 75.3}
{"bond": "C-C", "radicals_formed": "[CH2]Cc1cccc(CN)c1 + N[C]=O", "bond_dissociation_enthalpy_kcal_per_mol": 88.8}
{"bond": "C-N", "radicals_formed": "NCc1cccc(CC[C]=O)c1 + [NH2]", "bond_dissociation_enthalpy_kcal_per_mol": 99.3}
{"bond": "N-H", "radicals_formed": "[NH]Cc1cccc(CCC(N)=O)c1 + [H]", "bond_dissociation_enthalpy_kcal_per_mol": 100.6}
{"bond": "C-H", "radicals_formed": "N[CH]c1cccc(CCC(N)=O)c1 + [H]", "bond_dissociation_enthalpy_kcal_per_mol": 81.3}
{"bond": "C-H", "radicals_formed": "NCc1[c]ccc(CCC(N)=O)c1 + [H]", "bond_dissociation_enthalpy_kcal_per_mol": 112.8}
{"bond": "C-H", "radicals_formed": "NCc1c[c]cc(CCC(N)=O)c1 + [H]", "bond_dissociation_enthalpy_kcal_per_mol": 112.3}
{"bond": "C-H", "radicals_formed": "NCc1cc[c]c(CCC(N)=O)c1 + [H]", "bond_dissociation_enthalpy_kcal_per_mol": 112.5}
{"bond": "C-H", "radicals_formed": "NCc1cccc([CH]CC(N)=O)c1 + [H]", "bond_dissociation_enthalpy_kcal_per_mol": 88.1}
{"bond": "C-H", "radicals_formed": "NCc1cccc(C[CH]C(N)=O)c1 + [H]", "bond_dissociation_enthalpy_kcal_per_mol": 94.9}
{"bond": "N-H", "radicals_formed": "[NH]C(=O)CCc1cccc(CN)c1 + [H]", "bond_dissociation_enthalpy_kcal_per_mol": 112.4}
{"bond": "C-H", "radicals_formed": "NCc1[c]c(CCC(N)=O)ccc1 + [H]", "bond_dissociation_enthalpy_kcal_per_mol": 112.8}

**NCc1cccc(CCC2CC2)c1**

{"bond": "C-N", "radicals_formed": "[NH2] + [CH2]c1cccc(CCC2CC2)c1", "bond_dissociation_enthalpy_kcal_per_mol": 73.0}
{"bond": "C-C", "radicals_formed": "[CH2]N + [c]1cccc(CCC2CC2)c1", "bond_dissociation_enthalpy_kcal_per_mol": 94.9}
{"bond": "C-C", "radicals_formed": "NCc1c[c]ccc1 + [CH2]CC1CC1", "bond_dissociation_enthalpy_kcal_per_mol": 103.0}
{"bond": "C-C", "radicals_formed": "[CH2]c1cccc(CN)c1 + [CH2]C1CC1", "bond_dissociation_enthalpy_kcal_per_mol": 74.8}
{"bond": "C-C", "radicals_formed": "[CH2]Cc1cccc(CN)c1 + [CH]1CC1", "bond_dissociation_enthalpy_kcal_per_mol": 99.1}
{"bond": "N-H", "radicals_formed": "[NH]Cc1cccc(CCC2CC2)c1 + [H]", "bond_dissociation_enthalpy_kcal_per_mol": 100.3}
{"bond": "C-H", "radicals_formed": "N[CH]c1cccc(CCC2CC2)c1 + [H]", "bond_dissociation_enthalpy_kcal_per_mol": 80.4}
{"bond": "C-H", "radicals_formed": "NCc1[c]ccc(CCC2CC2)c1 + [H]", "bond_dissociation_enthalpy_kcal_per_mol": 112.6}
{"bond": "C-H", "radicals_formed": "NCc1c[c]cc(CCC2CC2)c1 + [H]", "bond_dissociation_enthalpy_kcal_per_mol": 112.3}
{"bond": "C-H", "radicals_formed": "NCc1cc[c]c(CCC2CC2)c1 + [H]", "bond_dissociation_enthalpy_kcal_per_mol": 112.6}
{"bond": "C-H", "radicals_formed": "NCc1cccc([CH]CC2CC2)c1 + [H]", "bond_dissociation_enthalpy_kcal_per_mol": 88.3}
{"bond": "C-H", "radicals_formed": "NCc1cccc(C[CH]C2CC2)c1 + [H]", "bond_dissociation_enthalpy_kcal_per_mol": 97.5}
{"bond": "C-H", "radicals_formed": "NCc1cccc(CC[C]2CC2)c1 + [H]", "bond_dissociation_enthalpy_kcal_per_mol": 106.1}
{"bond": "C-H", "radicals_formed": "NCc1cccc(CCC2[CH]C2)c1 + [H]", "bond_dissociation_enthalpy_kcal_per_mol": 108.7}
{"bond": "C-H", "radicals_formed": "NCc1[c]c(CCC2CC2)ccc1 + [H]", "bond_dissociation_enthalpy_kcal_per_mol": 112.2}